Computed reaction enthalpies from bond strengths (gas phase, 298.15 K, bond dissociation enthalpies in kJ/mol, ±2 kJ/mol):

NC(CCO)CC1CC1 + hydrogen fluoride (F) -> fluorocyclopropane (FC1CC1) + CC(N)CCO; broken C-C in NC(CCO)CC1CC1 413.8, F-H in hydrogen fluoride (F) 570.3; formed C-F in fluorocyclopropane (FC1CC1) 501.2, C-H in CC(N)CCO 427.5; ΔH 984.1 - 928.7 = 55.4 kJ/mol

NC(CF)CBr + hydrogen bromide (Br) -> NBr + FCCCBr; broken N-C in NC(CF)CBr 355.6, Br-H in hydrogen bromide (Br) 364.7; formed N-Br in NBr 217.8, C-H in FCCCBr 409.9; ΔH 720.3 - 627.7 = 92.6 kJ/mol